**Calculated bond dissociation enthalpy by substituent (isolated molecules, 298.15 K, machine-learned potential, ±0.019 eV)**

substituent: molecule; product; bond dissociation enthalpy (eV)
- 2-thienyl: O=CC(CS)c1cccs1; O=C[C](CS)c1cccs1 + [H]; 3.339
- dimethylamino: CN(C)C(C=O)CS; CN(C)[C](C=O)CS + [H]; 3.355
- propynyl: CC#CC(C=O)CS; CC#C[C](C=O)CS + [H]; 3.416
- 4-nitrophenyl: O=CC(CS)c1ccc([N+](=O)[O-])cc1; O=C[C](CS)c1ccc([N+](=O)[O-])cc1 + [H]; 3.545
- isopropyl: CC(C)C(C=O)CS; CC(C)[C](C=O)CS + [H]; 3.775
- aminomethyl: NCC(C=O)CS; NC[C](C=O)CS + [H]; 3.820
- H: O=CCCS; O=C[CH]CS + [H]; 3.922